Computed positions (Å), relaxed molecules. Atoms in the order of the SMILES, hydrogens last

Nc1ccc(/C=N\COC(F)(F)F)cc1:

Bonds of each atom but hydrogen, with their lengths:
N1: C2 1.387, H16 1.005, H17 1.006
C2: N1 1.387, C3 1.398, C15 1.397
C3: C2 1.398, C4 1.383, H18 1.082
C4: C3 1.383, C5 1.400, H19 1.083
C5: C4 1.400, C6 1.471, C14 1.399
C6: C5 1.471, N7 1.278, H20 1.090
N7: C6 1.278, C8 1.429
C8: N7 1.429, O9 1.434, H21 1.093, H22 1.087
O9: C8 1.434, C10 1.336
C10: O9 1.336, F11 1.321, F12 1.343, F13 1.335
F11: C10 1.321
F12: C10 1.343
F13: C10 1.335
C14: C5 1.399, C15 1.386, H23 1.079
C15: C2 1.397, C14 1.386, H24 1.083

C6=N7 Z: C5 and C8 on the same side

24
Nc1ccc(/C=N\COC(F)(F)F)cc1
N -3.573 1.685 1.641
C -2.270 1.353 1.299
C -1.294 1.190 2.286
C 0.015 0.916 1.933
C 0.399 0.768 0.595
C 1.811 0.450 0.334
N 2.373 -0.153 -0.642
C 1.597 -0.673 -1.724
O 2.353 -1.686 -2.402
C 2.151 -2.933 -1.967
F 2.989 -3.737 -2.597
F 0.902 -3.363 -2.212
F 2.338 -3.069 -0.652
C -0.580 0.959 -0.386
C -1.891 1.250 -0.042
H -4.268 1.462 0.950
H -3.855 1.416 2.568
H -1.565 1.291 3.329
H 0.760 0.800 2.710
H 2.488 0.757 1.131
H 0.638 -1.094 -1.413
H 1.437 0.088 -2.484
H -0.325 0.916 -1.434
H -2.627 1.409 -0.820

C#CCC(=O)/C=C/C(F)F:

Bonds of each atom but hydrogen, with their lengths:
C1: C2 1.204, H11 1.062
C2: C1 1.204, C3 1.460
C3: C2 1.460, C4 1.525, H12 1.092, H13 1.088
C4: C3 1.525, O5 1.211, C6 1.482
O5: C4 1.211
C6: C4 1.482, C7 1.333, H14 1.083
C7: C6 1.333, C8 1.489, H15 1.082
C8: C7 1.489, F9 1.358, F10 1.358, H16 1.088
F9: C8 1.358
F10: C8 1.358

C6=C7 E: C4 and C8 on opposite sides

16
C#CCC(=O)/C=C/C(F)F
C 0.729 0.123 2.826
C 0.160 0.805 2.013
C -0.543 1.611 1.019
C -1.470 0.779 0.139
O -2.666 0.968 0.150
C -0.891 -0.246 -0.761
C 0.414 -0.476 -0.908
C 0.923 -1.498 -1.864
F 1.712 -0.900 -2.794
F 1.702 -2.395 -1.207
H 1.231 -0.475 3.546
H 0.180 2.129 0.386
H -1.163 2.360 1.507
H -1.625 -0.803 -1.331
H 1.170 0.054 -0.343
H 0.134 -2.041 -2.380

O=C1NC(=O)[C@@H](Cc2ccccc2)[C@@H]1F:

Bonds of each atom but hydrogen, with their lengths:
O1: C2 1.199
C2: O1 1.199, N3 1.385, C14 1.529
N3: C2 1.385, C4 1.385, H16 1.008
C4: N3 1.385, O5 1.202, C6 1.523
O5: C4 1.202
C6: C4 1.523, C7 1.531, C14 1.521, H17 1.094
C7: C6 1.531, C8 1.506, H18 1.091, H19 1.089
C8: C7 1.506, C9 1.396, C13 1.395
C9: C8 1.396, C10 1.391, H20 1.082
C10: C9 1.391, C11 1.391, H21 1.081
C11: C10 1.391, C12 1.390, H22 1.081
C12: C11 1.390, C13 1.390, H23 1.081
C13: C8 1.395, C12 1.390, H24 1.084
C14: C2 1.529, C6 1.521, F15 1.372, H25 1.091
F15: C14 1.372

C6 [C@@H]: H17, C7, C14 clockwise seen from C4

25
O=C1NC(=O)[C@@H](Cc2ccccc2)[C@@H]1F
O -0.211 2.406 3.144
C 0.126 2.070 2.043
N 1.425 1.855 1.613
C 1.547 1.636 0.251
O 2.577 1.404 -0.324
C 0.160 1.787 -0.359
C -0.120 0.783 -1.481
C -0.222 -0.639 -0.996
C 0.926 -1.401 -0.770
C 0.826 -2.700 -0.283
C -0.421 -3.255 -0.016
C -1.570 -2.508 -0.246
C -1.468 -1.210 -0.734
C -0.770 1.760 0.844
F -1.788 2.674 0.747
H 2.221 1.905 2.229
H 0.127 2.801 -0.768
H -1.050 1.072 -1.972
H 0.682 0.875 -2.212
H 1.898 -0.975 -0.980
H 1.723 -3.280 -0.115
H -0.496 -4.265 0.362
H -2.544 -2.935 -0.051
H -2.367 -0.634 -0.920
H -1.209 0.773 0.997

CP(C)/C=C/S(C)(=O)=O:

Bonds of each atom but hydrogen, with their lengths:
C1: P2 1.832, H10 1.089, H11 1.090, H12 1.091
P2: C1 1.832, C3 1.837, C4 1.806
C3: P2 1.837, H13 1.088, H14 1.088, H15 1.088
C4: P2 1.806, C5 1.334, H16 1.087
C5: C4 1.334, S6 1.756, H17 1.082
S6: C5 1.756, C7 1.767, O8 1.433, O9 1.435
C7: S6 1.767, H18 1.087, H19 1.087, H20 1.085
O8: S6 1.433
O9: S6 1.435

C4=C5 E: P2 and S6 on opposite sides

20
CP(C)/C=C/S(C)(=O)=O
C 1.916 1.054 1.368
P 0.347 0.375 2.025
C 0.934 -1.229 2.702
C -0.430 -0.241 0.515
C -0.173 0.161 -0.731
S -1.050 -0.536 -2.083
C -2.042 0.803 -2.671
O -1.933 -1.548 -1.582
O -0.091 -0.847 -3.104
H 1.728 1.987 0.838
H 2.571 1.280 2.209
H 2.418 0.351 0.701
H 1.572 -1.760 1.998
H 1.487 -1.040 3.620
H 0.076 -1.852 2.948
H -1.224 -0.971 0.646
H 0.597 0.869 -1.009
H -1.393 1.626 -2.959
H -2.573 0.422 -3.539
H -2.738 1.098 -1.892

CN(C)COC(=S)CCN:

Bonds of each atom but hydrogen, with their lengths:
C1: N2 1.453, H11 1.096, H12 1.088, H13 1.089
N2: C1 1.453, C3 1.452, C4 1.405
C3: N2 1.452, H14 1.096, H15 1.088, H16 1.089
C4: N2 1.405, O5 1.472, H17 1.088, H18 1.088
O5: C4 1.472, C6 1.326
C6: O5 1.326, S7 1.638, C8 1.499
S7: C6 1.638
C8: C6 1.499, C9 1.542, H19 1.091, H20 1.088
C9: C8 1.542, N10 1.453, H21 1.090, H22 1.091
N10: C9 1.453, H23 1.012, H24 1.012

24
CN(C)COC(=S)CCN
C 1.250 2.290 -0.525
N 1.816 1.101 -1.138
C 2.985 0.617 -0.426
C 0.869 0.103 -1.423
O 0.294 -0.414 -0.171
C -0.636 -1.356 -0.242
S -1.201 -2.027 -1.625
C -1.163 -1.673 1.125
C -2.174 -0.602 1.582
N -3.413 -0.528 0.827
H 0.922 2.117 0.506
H 0.397 2.628 -1.110
H 1.999 3.080 -0.521
H 2.763 0.339 0.611
H 3.746 1.395 -0.418
H 3.388 -0.254 -0.940
H 1.324 -0.741 -1.938
H 0.044 0.496 -2.014
H -0.326 -1.693 1.825
H -1.642 -2.650 1.104
H -2.423 -0.798 2.625
H -1.688 0.374 1.549
H -3.915 -1.404 0.899
H -3.218 -0.400 -0.158

COCCO/C=C/C(=O)OC:

Bonds of each atom but hydrogen, with their lengths:
C1: O2 1.409, H12 1.093, H13 1.086, H14 1.094
O2: C1 1.409, C3 1.405
C3: O2 1.405, C4 1.509, H15 1.096, H16 1.096
C4: C3 1.509, O5 1.422, H17 1.091, H18 1.091
O5: C4 1.422, C6 1.337
C6: O5 1.337, C7 1.341, H19 1.081
C7: C6 1.341, C8 1.468, H20 1.078
C8: C7 1.468, O9 1.208, O10 1.347
O9: C8 1.208
O10: C8 1.347, C11 1.431
C11: O10 1.431, H21 1.086, H22 1.086, H23 1.085

C6=C7 E: O5 and C8 on opposite sides

23
COCCO/C=C/C(=O)OC
C -1.222 3.340 3.292
O -1.188 2.217 2.441
C -0.045 2.221 1.624
C -0.117 0.979 0.770
O 1.044 0.978 -0.051
C 1.180 -0.056 -0.888
C 0.346 -1.094 -1.043
C 0.705 -2.122 -2.027
O 1.690 -2.131 -2.727
O -0.229 -3.092 -2.060
C 0.042 -4.135 -3.001
H -1.245 4.269 2.716
H -2.125 3.266 3.890
H -0.350 3.357 3.953
H 0.869 2.206 2.228
H -0.019 3.113 0.988
H -1.014 0.993 0.149
H -0.134 0.086 1.397
H 2.085 0.012 -1.476
H -0.569 -1.220 -0.488
H 0.987 -4.618 -2.770
H 0.087 -3.733 -4.009
H -0.781 -4.835 -2.904

C[S@@](=O)[C@H]1C[C@@H]1c1ccc(Cl)cc1:

Bonds of each atom but hydrogen, with their lengths:
C1: S2 1.797, H14 1.088, H15 1.086, H16 1.089
S2: C1 1.797, O3 1.484, C4 1.788
O3: S2 1.484
C4: S2 1.788, C5 1.502, C6 1.500, H17 1.082
C5: C4 1.502, C6 1.502, H18 1.080, H19 1.079
C6: C4 1.500, C5 1.502, C7 1.489, H20 1.086
C7: C6 1.489, C8 1.395, C13 1.395
C8: C7 1.395, C9 1.389, H21 1.081
C9: C8 1.389, C10 1.389, H22 1.080
C10: C9 1.389, Cl11 1.731, C12 1.388
Cl11: C10 1.731
C12: C10 1.388, C13 1.390, H23 1.080
C13: C7 1.395, C12 1.390, H24 1.083

24
C[S@@](=O)[C@H]1C[C@@H]1c1ccc(Cl)cc1
C -1.024 -2.394 -2.128
S -0.344 -3.199 -0.673
O 1.089 -3.454 -0.964
C -0.387 -1.754 0.380
C 0.694 -1.648 1.417
C 0.706 -0.739 0.221
C 0.393 0.711 0.347
C 1.041 1.498 1.299
C 0.785 2.860 1.399
C -0.132 3.441 0.533
Cl -0.457 5.137 0.647
C -0.793 2.682 -0.423
C -0.525 1.321 -0.508
H -0.379 -1.558 -2.391
H -1.035 -3.130 -2.927
H -2.038 -2.061 -1.911
H -1.385 -1.422 0.632
H 1.434 -2.435 1.430
H 0.410 -1.234 2.372
H 1.451 -1.007 -0.522
H 1.755 1.039 1.969
H 1.288 3.468 2.136
H -1.505 3.152 -1.086
H -1.040 0.724 -1.250

O=C(Cc1ccc(Cl)cc1)NCC1CCC1:

Bonds of each atom but hydrogen, with their lengths:
O1: C2 1.217
C2: O1 1.217, C3 1.527, N11 1.358
C3: C2 1.527, C4 1.506, H17 1.088, H18 1.091
C4: C3 1.506, C5 1.397, C10 1.392
C5: C4 1.397, C6 1.388, H19 1.083
C6: C5 1.388, C7 1.391, H20 1.080
C7: C6 1.391, Cl8 1.730, C9 1.386
Cl8: C7 1.730
C9: C7 1.386, C10 1.392, H21 1.080
C10: C4 1.392, C9 1.392, H22 1.084
N11: C2 1.358, C12 1.449, H23 1.005
C12: N11 1.449, C13 1.519, H24 1.092, H25 1.089
C13: C12 1.519, C14 1.547, C16 1.545, H26 1.092
C14: C13 1.547, C15 1.545, H27 1.092, H28 1.088
C15: C14 1.545, C16 1.544, H29 1.087, H30 1.089
C16: C13 1.545, C15 1.544, H31 1.087, H32 1.089

32
O=C(Cc1ccc(Cl)cc1)NCC1CCC1
O -2.169 1.971 1.181
C -1.306 1.174 1.500
C 0.021 1.614 2.115
C 1.184 1.104 1.306
C 1.435 1.640 0.041
C 2.437 1.125 -0.769
C 3.201 0.059 -0.307
Cl 4.443 -0.597 -1.317
C 2.984 -0.482 0.951
C 1.975 0.048 1.750
N -1.426 -0.169 1.342
C -2.490 -0.768 0.561
C -2.078 -1.070 -0.869
C -0.765 -1.839 -1.150
C -0.568 -0.948 -2.397
C -1.545 0.068 -1.768
H 0.002 2.701 2.143
H 0.081 1.243 3.139
H 0.831 2.464 -0.317
H 2.627 1.538 -1.749
H 3.597 -1.301 1.298
H 1.806 -0.371 2.735
H -0.598 -0.717 1.498
H -2.811 -1.685 1.059
H -3.321 -0.065 0.574
H -2.908 -1.575 -1.368
H 0.001 -1.612 -0.405
H -0.822 -2.917 -1.285
H 0.443 -0.612 -2.615
H -0.991 -1.412 -3.287
H -2.256 0.576 -2.415
H -1.012 0.810 -1.175